Reaction thermochemistry, calculated (gas phase, 298.15 K, machine-learned potential, ±3 kJ/mol):

reaction: type | reaction enthalpy (kJ/mol)
C#Cc1cc(Cl)ccc1C=NO + hydrogen chloride, Cl → C#Cc1ccccc1C=NO + chlorine, ClCl: reverse of the chlorination of the aromatic ring | 121
C#Cc1ccc([N+](=O)[O-])cc1C=NO + water, O → C#Cc1ccccc1C=NO + nitric acid, O[N+](=O)[O-]: reverse of the nitration of the aromatic ring with nitric acid | 123
C#Cc1ccccc1C + C=NO → C#Cc1ccccc1C=NO + methane, C: reverse of the exchange of groups with methane | -30
C=Cc1ccccc1C=NO → C#Cc1ccccc1C=NO + hydrogen, [H][H]: reverse of the hydrogenation of the C#C bond to C=C | 163
C#Cc1cc(Cl)cn1C + hydrogen chloride, Cl → C#Cc1cccn1C + chlorine, ClCl: reverse of the chlorination of the aromatic ring | 112
acetylene, C#C + Cc1cccn1C → C#Cc1cccn1C + methane, C: reverse of the exchange of groups with methane | -39
C=Cc1cccn1C → C#Cc1cccn1C + hydrogen, [H][H]: reverse of the hydrogenation of the C#C bond to C=C | 166
C#Cc1cccn1CCl + hydrogen chloride, Cl → C#Cc1cccn1C + chlorine, ClCl: reverse of the chlorination of a saturated carbon | 118
C#Cc1c(Cl)ccnc1C(F)(F)[N+](=O)[O-] + hydrogen chloride, Cl → C#Cc1cccnc1C(F)(F)[N+](=O)[O-] + chlorine, ClCl: reverse of the chlorination of the aromatic ring | 115
C=Cc1cccnc1C(F)(F)[N+](=O)[O-] → C#Cc1cccnc1C(F)(F)[N+](=O)[O-] + hydrogen, [H][H]: reverse of the hydrogenation of the C#C bond to C=C | 175
C#Cc1cc(Cl)cnc1C(F)(F)[N+](=O)[O-] + hydrogen chloride, Cl → C#Cc1cccnc1C(F)(F)[N+](=O)[O-] + chlorine, ClCl: reverse of the chlorination of the aromatic ring | 114
C#Cc1cccnc1C(N)(F)F + 2 water, O → C#Cc1cccnc1C(F)(F)[N+](=O)[O-] + 3 hydrogen, [H][H]: reverse of the reduction of the nitro group with hydrogen | 515